Calculated enthalpies of homolysis of CC(=O)NCNC(=O)C(CS)S(C)(=O)=O (isolated molecules, 298.15 K, ±0.6 kcal/mol):

bond,radicals formed,enthalpy of homolysis (kcal/mol)
C-C,methyl radical ([CH3]) + CS(=O)(=O)C(CS)C(=O)NCN[C]=O,89.8
C-N,acetyl radical (C[C]=O) + CS(=O)(=O)C(CS)C(=O)NC[NH],99.9
C-N,CC([NH])=O + [CH2]NC(=O)C(CS)S(C)(=O)=O,92.6
C-N,[CH2]NC(C)=O + CS(=O)(=O)C(CS)C([NH])=O,96.7
C-N,CC(=O)NC[NH] + CS(=O)(=O)C([C]=O)CS,105.0
C-C,CC(=O)NCN[C]=O + CS(=O)(=O)[CH]CS,88.4
C-C,CC(=O)NCNC(=O)[CH]S(C)(=O)=O + [CH2]S,85.2
C-S,[CH2]C(C(=O)NCNC(C)=O)S(C)(=O)=O + sulfanyl radical ([SH]),73.5
C-S,CC(=O)NCNC(=O)[CH]CS + C[S](=O)=O,64.8
C-S,CC(=O)NCNC(=O)C(CS)[S](=O)=O + methyl radical ([CH3]),73.0
C-H,[CH2]C(=O)NCNC(=O)C(CS)S(C)(=O)=O + hydrogen atom ([H]),99.1
N-H,CC(=O)[N]CNC(=O)C(CS)S(C)(=O)=O + hydrogen atom ([H]),109.7
C-H,CC(=O)N[CH]NC(=O)C(CS)S(C)(=O)=O + hydrogen atom ([H]),93.8
N-H,CC(=O)NC[N]C(=O)C(CS)S(C)(=O)=O + hydrogen atom ([H]),113.6
C-H,CC(=O)NCNC(=O)[C](CS)S(C)(=O)=O + hydrogen atom ([H]),95.0
C-H,CC(=O)NCNC(=O)C([CH]S)S(C)(=O)=O + hydrogen atom ([H]),94.9
S-H,CC(=O)NCNC(=O)C(C[S])S(C)(=O)=O + hydrogen atom ([H]),88.0
C-H,[CH2]S(=O)(=O)C(CS)C(=O)NCNC(C)=O + hydrogen atom ([H]),104.2